## Geometry (calculated, gas phase, Å, at the energy minimum)

### CSc1nc(C(N)=O)c[nH]1, C5H7N3OS

17
CSc1nc(C(N)=O)c[nH]1 C5H7N3OS
S -0.059 2.726 0.618
H 1.085 3.811 -1.112
N 0.091 0.091 -0.128
C -0.362 -1.109 0.397
H -1.411 0.960 2.527
C -0.314 1.004 0.718
C -0.117 -2.410 -0.255
N -1.004 0.457 1.760
C -1.040 -0.902 1.561
H 1.785 2.198 -0.823
H 0.799 -3.160 -1.911
N 0.569 -2.318 -1.418
C 0.865 2.764 -0.924
H -1.523 -1.585 2.233
H 0.885 -1.422 -1.739
O -0.511 -3.460 0.224
H 0.263 2.355 -1.729

Rotational constants (GHz): 2.641, 0.669, 0.535

### CSc1nc(CN)c[nH]1, C5H9N3S

18
CSc1nc(CN)c[nH]1 C5H9N3S
C 2.543 1.632 -0.972
N -0.907 1.529 1.044
C 0.226 1.299 0.329
H -1.815 -2.038 -1.443
H -1.220 2.418 1.388
H -0.097 -2.599 0.842
H 2.085 1.132 -1.818
H -0.209 -2.199 -1.494
C -1.540 0.309 1.198
N 0.362 0.032 0.022
H -2.467 0.210 1.732
S 1.312 2.600 -0.087
H 2.989 0.898 -0.309
H 3.292 2.343 -1.311
C -0.937 -2.071 0.390
N -1.037 -2.511 -1.001
H -1.835 -2.383 0.922
C -0.745 -0.600 0.567

Rotational constants (GHz): 2.702, 0.849, 0.673

### CSc1nc(Cl)c[nH]1, C4H5ClN2S

13
CSc1nc(Cl)c[nH]1 C4H5ClN2S
N 0.584 1.497 -0.505
Cl -2.549 0.187 -2.299
C 0.523 -1.847 1.685
S 1.377 -0.296 1.370
C -0.396 1.677 -1.462
H -0.453 2.544 -2.091
N -0.709 -0.300 -0.403
H 0.512 -2.455 0.787
H 1.088 -2.341 2.471
C -1.166 0.557 -1.368
H 1.333 2.129 -0.292
C 0.349 0.301 0.095
H -0.493 -1.654 2.012

Rotational constants (GHz): 3.479, 0.806, 0.657

### CSc1nc(N)c[nH]1, C4H7N3S

15
CSc1nc(N)c[nH]1 C4H7N3S
N -0.487 2.577 0.610
H 2.772 -2.355 -1.401
H 1.990 -0.814 -1.846
N 0.265 0.410 -0.073
C -0.205 -0.817 0.004
H 2.622 -1.042 -0.203
N -1.431 -0.854 0.570
C -1.778 0.455 0.889
C -0.712 1.205 0.480
H -1.979 -1.676 0.742
H -1.322 3.128 0.490
S 0.591 -2.269 -0.549
H 0.227 2.879 -0.034
H -2.705 0.704 1.370
C 2.153 -1.533 -1.049

Rotational constants (GHz): 3.969, 1.152, 0.899

### Cc1c[nH]c(Br)n1, C4H5BrN2

12
Cc1c[nH]c(Br)n1 C4H5BrN2
H -2.074 -1.059 1.082
H 1.598 -0.194 1.312
C -1.447 -0.198 1.311
H -1.015 -0.337 2.299
N 1.505 0.122 -0.815
H 2.472 0.166 -1.076
N -0.698 0.157 -1.048
Br 0.704 0.519 -3.477
C -0.381 -0.042 0.287
H -2.089 0.681 1.332
C 0.449 0.248 -1.653
C 0.976 -0.065 0.446

Rotational constants (GHz): 6.336, 0.892, 0.786

### Cc1c[nH]c(C(C)C)n1, C7H12N2

21
Cc1c[nH]c(C(C)C)n1 C7H12N2
H 0.120 1.925 -1.697
C 0.291 -3.116 -1.077
N -0.115 -0.692 -0.603
H 0.754 -3.977 -0.600
H -0.753 -3.351 -1.278
C 0.454 2.340 -0.747
H -2.109 1.330 -0.602
C 0.145 0.146 0.374
H 0.198 3.399 -0.718
C -0.224 1.595 0.401
H -2.011 2.815 0.359
H 1.478 -2.506 1.653
H 1.113 -0.046 2.239
H -2.235 1.251 1.155
C 0.978 -1.795 1.022
N 0.809 -0.475 1.385
C 0.401 -1.911 -0.211
H 1.538 2.243 -0.699
H 0.780 -2.945 -2.035
H 0.131 2.009 1.349
C -1.741 1.760 0.329

Rotational constants (GHz): 3.293, 1.028, 0.946